Bond strengths of C1C2CC12 (computed, gas phase, 298.15 K, ±0.4 kcal/mol)

bond	radicals formed	bond dissociation enthalpy (kcal/mol)
C-H	[CH]1C2CC12 + hydrogen atom, [H]	100.6
C-H	C1[C]2CC12 + hydrogen atom, [H]	113.3